Proton affinities (calculated, gas phase, 298.15 K, ±0.02 eV)

C=CC(CCO)CC(C=C)c1ccc(Cl)cc1:

ion formed: atom, proton affinity (eV)
C=CC(CC[OH2+])CC(C=C)c1ccc(Cl)cc1: O, 8.578

C=CC(CCl)CC(C=C)C1CO1:

C=CC(CCl)CC(C=C)C1C[OH+]1: O, 8.727

C=CC(CCl)CC(C=C)N(C)C:

C=CC(CCl)CC(C=C)[NH+](C)C: N, 10.129

C=CC(CF)CC(C=C)C(=O)O:

C=CC(CF)CC(C=C)C(O)=[OH+]: O, 8.727

C=CC(CF)CC(C=C)COC:

C=CC(CF)CC(C=C)C[OH+]C: O, 8.905